Conformers (calculated, isolated molecules, atoms numbered as in the SMILES, hydrogens last, ±0.1 kcal/mol):

**O[C@H](Cc1ccco1)[C@H](O)C(F)F**

| conformer | shape | relative energy (kcal/mol) |
| --- | --- | --- |
| 1 | H14-O1-C2-C3 -169°; O1-C2-C3-C4 177°; C2-C3-C4-C5 113°; O1-C2-C9-O10 44°; C2-C9-O10-H22 -34°; hydrogen bond O10-H···O1 2.13 Å | 0.00 |
| 2 | H14-O1-C2-C3 71°; O1-C2-C3-C4 177°; C2-C3-C4-C5 117°; O1-C2-C9-O10 57°; C2-C9-O10-H22 -175° | 0.11 |
| 3 | H14-O1-C2-C3 -45°; O1-C2-C3-C4 67°; C2-C3-C4-C5 119°; O1-C2-C9-O10 55°; C2-C9-O10-H22 -42°; hydrogen bond O10-H···O1 2.17 Å | 0.45 |
| 4 | H14-O1-C2-C3 42°; O1-C2-C3-C4 -66°; C2-C3-C4-C5 -117°; O1-C2-C9-O10 -49°; C2-C9-O10-H22 36°; hydrogen bond O10-H···O1 2.10 Å | 0.68 |
| 5 | H14-O1-C2-C3 -50°; O1-C2-C3-C4 68°; C2-C3-C4-C5 116°; O1-C2-C9-O10 -54°; C2-C9-O10-H22 41°; hydrogen bond O10-H···O1 2.10 Å | 1.25 |

**O[C@H](Cc1cccs1)[C@H](O)Oc1ccccc1**

| conformer | shape | relative energy (kcal/mol) |
| --- | --- | --- |
| 1 | H18-O1-C2-C3 -176°; O1-C2-C3-C4 -180°; C2-C3-C4-C5 107°; O1-C2-C9-O10 57°; C2-C9-O10-H26 -44°; hydrogen bond O10-H···O1 2.28 Å | 0.00 |
| 2 | H18-O1-C2-C3 -172°; O1-C2-C3-C4 70°; C2-C3-C4-C5 -81°; O1-C2-C9-O10 56°; C2-C9-O10-H26 -43°; hydrogen bond O10-H···O1 2.25 Å | 1.34 |
| 3 | H18-O1-C2-C3 164°; O1-C2-C3-C4 -71°; C2-C3-C4-C5 73°; O1-C2-C9-O10 -55°; C2-C9-O10-H26 -70°; hydrogen bond O1-H···O10 2.24 Å | 1.50 |
| 4 | H18-O1-C2-C3 -46°; O1-C2-C3-C4 57°; C2-C3-C4-C5 -95°; O1-C2-C9-O10 49°; C2-C9-O10-H26 -45°; hydrogen bond O10-H···O1 2.12 Å | 1.53 |
| 5 | H18-O1-C2-C3 171°; O1-C2-C3-C4 -71°; C2-C3-C4-C5 -106°; O1-C2-C9-O10 -59°; C2-C9-O10-H26 170° | 2.20 |

**O[C@H](Cc1cccs1)[C@H](O)c1ccncc1**

| conformer | shape | relative energy (kcal/mol) |
| --- | --- | --- |
| 1 | H17-O1-C2-C3 -54°; O1-C2-C3-C4 58°; C2-C3-C4-C5 -97°; O1-C2-C9-O10 -55°; C2-C9-O10-H25 44°; hydrogen bond O10-H···O1 2.13 Å | 0.00 |
| 2 | H17-O1-C2-C3 -61°; O1-C2-C3-C4 63°; C2-C3-C4-C5 95°; O1-C2-C9-O10 -54°; C2-C9-O10-H25 43°; hydrogen bond O10-H···O1 2.12 Å | 0.37 |
| 3 | H17-O1-C2-C3 170°; O1-C2-C3-C4 -66°; C2-C3-C4-C5 52°; O1-C2-C9-O10 -54°; C2-C9-O10-H25 174°; hydrogen bond O1-H···O10 2.14 Å | 0.79 |
| 4 | H17-O1-C2-C3 56°; O1-C2-C3-C4 -63°; C2-C3-C4-C5 -108°; O1-C2-C9-O10 -51°; C2-C9-O10-H25 38°; hydrogen bond O10-H···O1 2.13 Å | 0.89 |

**O[C@H](Cc1ccncc1)[C@H](O)c1ccc(F)cc1**

| conformer | shape | relative energy (kcal/mol) |
| --- | --- | --- |
| 1 | H19-O1-C2-C3 171°; O1-C2-C3-C4 -71°; C2-C3-C4-C5 -121°; O1-C2-C10-O11 -56°; C2-C10-O11-H28 176°; hydrogen bond O1-H···O11 2.16 Å | 0.00 |
| 2 | H19-O1-C2-C3 170°; O1-C2-C3-C4 68°; C2-C3-C4-C5 103°; O1-C2-C10-O11 -54°; C2-C10-O11-H28 178°; hydrogen bond O1-H···O11 2.15 Å | 0.79 |
| 3 | H19-O1-C2-C3 73°; O1-C2-C3-C4 172°; C2-C3-C4-C5 -77°; O1-C2-C10-O11 56°; C2-C10-O11-H28 -171° | 1.49 |
| 4 | H19-O1-C2-C3 -56°; O1-C2-C3-C4 64°; C2-C3-C4-C5 82°; O1-C2-C10-O11 -170°; C2-C10-O11-H28 176° | 1.89 |
| 5 | H19-O1-C2-C3 -75°; O1-C2-C3-C4 -70°; C2-C3-C4-C5 -128°; O1-C2-C10-O11 -58°; C2-C10-O11-H28 48°; hydrogen bond O11-H···O1 2.19 Å | 2.16 |

**O[C@H](Cc1ccncc1)[C@H](O)c1ccncc1**

| conformer | shape | relative energy (kcal/mol) |
| --- | --- | --- |
| 1 | H18-O1-C2-C3 171°; O1-C2-C3-C4 -71°; C2-C3-C4-C5 -121°; O1-C2-C10-O11 -56°; C2-C10-O11-H27 174°; hydrogen bond O1-H···O11 2.16 Å | 0.00 |
| 2 | H18-O1-C2-C3 -170°; O1-C2-C3-C4 178°; C2-C3-C4-C5 -80°; O1-C2-C10-O11 56°; C2-C10-O11-H27 -39°; hydrogen bond O11-H···O1 2.23 Å | 0.21 |
| 3 | H18-O1-C2-C3 -56°; O1-C2-C3-C4 64°; C2-C3-C4-C5 -95°; O1-C2-C10-O11 -170°; C2-C10-O11-H27 175° | 1.44 |

**O[C@H](Cl)[C@H](O)COC(F)(F)F**

| conformer | shape | relative energy (kcal/mol) |
| --- | --- | --- |
| 1 | H12-O1-C2-Cl3 75°; O1-C2-C4-O5 53°; C2-C4-O5-H15 68°; C2-C4-C6-O7 -63°; C4-C6-O7-C8 180°; hydrogen bond O1-H···O5 2.28 Å | 0.00 |
| 2 | H12-O1-C2-Cl3 76°; O1-C2-C4-O5 54°; C2-C4-O5-H15 72°; C2-C4-C6-O7 -167°; C4-C6-O7-C8 -173°; hydrogen bond O1-H···O5 2.27 Å | 1.03 |
| 3 | H12-O1-C2-Cl3 78°; O1-C2-C4-O5 -171°; C2-C4-O5-H15 -52°; C2-C4-C6-O7 -57°; C4-C6-O7-C8 -173°; hydrogen bond O1-H···O7 1.99 Å | 1.12 |
| 4 | H12-O1-C2-Cl3 -70°; O1-C2-C4-O5 -58°; C2-C4-O5-H15 51°; C2-C4-C6-O7 51°; C4-C6-O7-C8 174° | 1.47 |
| 5 | H12-O1-C2-Cl3 76°; O1-C2-C4-O5 49°; C2-C4-O5-H15 -172°; C2-C4-C6-O7 177°; C4-C6-O7-C8 -174°; hydrogen bond O1-H···O5 2.15 Å | 1.53 |

17
O[C@H](Cl)[C@H](O)COC(F)(F)F conformer 1, 0.00 kcal/mol
O 0.4443 -0.3265 2.2534
C 0.3311 -1.1935 1.1970
Cl 1.2461 -2.7377 1.5130
C 0.9027 -0.6119 -0.0912
O 2.2260 -0.1718 0.1359
C 0.1396 0.6198 -0.5273
O -1.1971 0.1809 -0.8021
C -2.0376 1.1454 -1.2020
F -2.1781 2.1102 -0.2892
F -1.6303 1.7390 -2.3286
F -3.2183 0.5998 -1.4202
H 1.3302 0.0551 2.2148
H -0.7072 -1.4864 1.0961
H 0.8542 -1.3676 -0.8767
H 2.7679 -0.9521 0.2900
H 0.1330 1.3671 0.2640
H 0.5935 1.0301 -1.4267

17
O[C@H](Cl)[C@H](O)COC(F)(F)F conformer 2, 1.03 kcal/mol
O 1.2371 -0.7441 -2.1573
C 1.3595 -1.2714 -0.8960
Cl 1.4876 -3.0843 -0.9482
C 0.1594 -0.9344 -0.0180
O -1.0252 -1.3371 -0.6726
C 0.0770 0.5587 0.1875
O -0.8606 0.7748 1.2475
C -1.1761 2.0571 1.4655
F -2.0154 2.1116 2.4810
F -0.1033 2.8021 1.7630
F -1.7550 2.6310 0.4065
H 0.3310 -0.9142 -2.4452
H 2.2986 -0.9323 -0.4709
H 0.2696 -1.4235 0.9514
H -1.0651 -2.2977 -0.6457
H -0.2678 1.0441 -0.7235
H 1.0489 0.9597 0.4749

17
O[C@H](Cl)[C@H](O)COC(F)(F)F conformer 3, 1.12 kcal/mol
O -0.6027 -0.6787 2.1027
C -0.2634 0.6080 1.7869
Cl -1.7267 1.6018 1.3110
C 0.7776 0.7536 0.6785
O 1.2026 2.0894 0.5658
C 0.3291 0.2786 -0.6928
O -0.0672 -1.1037 -0.5816
C -0.3518 -1.7130 -1.7462
F 0.7080 -1.7688 -2.5534
F -1.3215 -1.0919 -2.4184
F -0.7439 -2.9437 -1.4786
H -0.7432 -1.1743 1.2881
H 0.0995 1.0950 2.6858
H 1.6438 0.1724 0.9976
H 0.4145 2.6381 0.4830
H 1.1620 0.3694 -1.3861
H -0.5168 0.8678 -1.0424

17
O[C@H](Cl)[C@H](O)COC(F)(F)F conformer 4, 1.47 kcal/mol
O -2.7730 0.7214 0.4198
C -1.5996 0.4064 -0.2522
Cl -1.9428 -0.5645 -1.7283
C -0.7599 -0.4114 0.7170
O -0.5369 0.3397 1.8872
C 0.5828 -0.8055 0.1577
O 1.2093 0.3813 -0.3512
C 2.4648 0.2172 -0.7804
F 2.5580 -0.6941 -1.7565
F 2.8983 1.3730 -1.2479
F 3.2916 -0.1815 0.1918
H -3.2719 1.3586 -0.0958
H -1.0655 1.2876 -0.5966
H -1.3140 -1.3317 0.9329
H -1.3923 0.6561 2.1907
H 0.4638 -1.5268 -0.6475
H 1.1871 -1.2258 0.9593